## Bond dissociation enthalpy by substituent, calculated (isolated molecules, 298.15 K, ±0.5 kcal/mol)

substituent: molecule; product; bond dissociation enthalpy (kcal/mol)
- H: C#CCCC(=O)NC; C#CCCC([NH])=O + [CH3]; 94.8
- amino: C#CCCC(=O)NCN; C#CCCC([NH])=O + [CH2]N; 92.3
- 4-(trifluoromethyl)phenyl: C#CCCC(=O)NCc1ccc(C(F)(F)F)cc1; C#CCCC([NH])=O + [CH2]c1ccc(C(F)(F)F)cc1; 84.8
- dihydroxyboryl: C#CCCC(=O)NCB(O)O; C#CCCC([NH])=O + [CH2]B(O)O; 94.3
- trifluoromethyl: C#CCCC(=O)NCC(F)(F)F; C#CCCC([NH])=O + [CH2]C(F)(F)F; 97.3
- isopropyl: C#CCCC(=O)NCC(C)C; C#CCCC([NH])=O + [CH2]C(C)C; 97.4